Bond strengths, calculated (isolated molecules, 298.15 K, from a machine-learned potential, ±0.5 kcal/mol):

**CC1CC(Br)OC1=O**

bond: radicals formed; bond dissociation enthalpy (kcal/mol)
C-H: [CH2]C1CC(Br)OC1=O + [H]; 102.5
C-H: CC1C[C](Br)OC1=O + [H]; 98.3
C-H: CC1[CH]C(Br)OC1=O + [H]; 98.0
C-H: C[C]1CC(Br)OC1=O + [H]; 91.3
C-C: [CH3] + O=C1[CH]CC(Br)O1; 86.2
C-Br: CC1C[CH]OC1=O + [Br]; 69.0

**CC(C)CNS(C)(=O)=O**

C-H: [CH2]S(=O)(=O)NCC(C)C + [H]; 103.7
C-H: [CH2]C(C)CNS(C)(=O)=O + [H]; 101.9
N-H: CC(C)C[N]S(C)(=O)=O + [H]; 99.3
C-H: C[C](C)CNS(C)(=O)=O + [H]; 97.0
C-H: CC(C)[CH]NS(C)(=O)=O + [H]; 95.2
C-C: [CH3] + C[CH]CNS(C)(=O)=O; 89.2
C-N: [CH2]C(C)C + CS([NH])(=O)=O; 89.0
C-C: C[CH]C + [CH2]NS(C)(=O)=O; 84.1
N-S: CC(C)C[NH] + C[S](=O)=O; 75.0
C-S: CC(C)CN[S](=O)=O + [CH3]; 74.0

**CC(=O)c1nc2ccc(C(C)C)cc2[nH]1**

C-H: CC(=O)c1nc2[c]cc(C(C)C)cc2[nH]1 + [H]; 114.4
C-H: CC(=O)c1nc2ccc(C(C)C)[c]c2[nH]1 + [H]; 113.5
C-H: CC(=O)c1nc2c[c]c(C(C)C)cc2[nH]1 + [H]; 112.4
C-C: C[C]=O + CC(C)c1ccc2n[c][nH]c2c1; 105.3
N-H: CC(=O)C1=Nc2ccc(C(C)C)cc2[N]1 + [H]; 104.3
C-H: [CH2]C(C)c1ccc2nc(C(C)=O)[nH]c2c1 + [H]; 101.6
C-C: CC(=O)c1nc2cc[c]cc2[nH]1 + C[CH]C; 101.2
C-H: [CH2]C(=O)c1nc2ccc(C(C)C)cc2[nH]1 + [H]; 95.4
C-C: [CH3] + CC(C)c1ccc2nc([C]=O)[nH]c2c1; 90.9
C-H: C[C](C)c1ccc2nc(C(C)=O)[nH]c2c1 + [H]; 86.3
C-C: C[CH]c1ccc2nc(C(C)=O)[nH]c2c1 + [CH3]; 75.5

**COC(=O)c1nc(N)cs1**

C-H: COC(=O)c1nc(N)[c]s1 + [H]; 119.0
C-N: COC(=O)c1n[c]cs1 + [NH2]; 107.6
C-C: CO[C]=O + Nc1cs[c]n1; 104.5
C-O: C[O] + Nc1csc([C]=O)n1; 99.6
C-H: [CH2]OC(=O)c1nc(N)cs1 + [H]; 99.3
N-H: COC(=O)c1nc([NH])cs1 + [H]; 90.4
C-O: [CH3] + Nc1csc(C([O])=O)n1; 88.8

**CC(=O)NCC(=O)C=CCCO**

N-H: CC(=O)[N]CC(=O)C=CCCO + [H]; 109.4
C-H: CC(=O)NCC(=O)[C]=CCCO + [H]; 106.9
C-H: CC(=O)NCC(=O)C=[C]CCO + [H]; 106.9
O-H: CC(=O)NCC(=O)C=CCC[O] + [H]; 106.8
C-C: [CH]=CC(=O)CNC(C)=O + [CH2]CO; 103.8
C-C: CC(=O)NC[C]=O + [CH]=CCCO; 100.3
C-N: C[C]=O + [NH]CC(=O)C=CCCO; 98.7
C-H: [CH2]C(=O)NCC(=O)C=CCCO + [H]; 98.6
C-O: [CH2]CC=CC(=O)CNC(C)=O + [OH]; 96.0
C-H: CC(=O)NCC(=O)C=CC[CH]O + [H]; 95.6
C-N: CC([NH])=O + [CH2]C(=O)C=CCCO; 91.9
C-C: [CH3] + O=[C]NCC(=O)C=CCCO; 90.7
C-H: CC(=O)NCC(=O)C=C[CH]CO + [H]; 84.4
C-H: CC(=O)N[CH]C(=O)C=CCCO + [H]; 80.7
C-C: [CH2]NC(C)=O + O=[C]C=CCCO; 79.7
C-C: [CH2]C=CC(=O)CNC(C)=O + [CH2]O; 70.5